Bond dissociation enthalpies, calculated (gas phase, 298.15 K, machine-learned potential, ±0.02 eV)

CCC=NC(C)=O:

bond: radicals formed, bond dissociation enthalpy (eV)
C-H: [CH2]CC=NC(C)=O + [H] (hydrogen atom), 4.419
C-H: CC[C]=NC(C)=O + [H] (hydrogen atom), 4.240
C-H: [CH2]C(=O)N=CCC + [H] (hydrogen atom), 4.202
C-C: [CH2]C (ethyl radical) + [CH]=NC(C)=O, 3.989
C-H: C[CH]C=NC(C)=O + [H] (hydrogen atom), 3.747
C-C: [CH3] (methyl radical) + [CH2]C=NC(C)=O, 3.423
C-N: CCC=[N] + C[C]=O (acetyl radical), 3.321
C-C: CCC=N[C]=O + [CH3] (methyl radical), 3.213

NC(=O)c1ccnc(S)c1:

C-H: NC(=O)c1[c]cnc(S)c1 + [H] (hydrogen atom), 4.878
C-H: NC(=O)c1[c]c(S)ncc1 + [H] (hydrogen atom), 4.843
N-H: [NH]C(=O)c1ccnc(S)c1 + [H] (hydrogen atom), 4.824
C-H: NC(=O)c1c[c]nc(S)c1 + [H] (hydrogen atom), 4.689
C-N: [NH2] (amino radical) + O=[C]c1ccnc(S)c1, 4.313
C-C: N[C]=O + Sc1c[c]ccn1, 4.288
S-H: NC(=O)c1ccnc([S])c1 + [H] (hydrogen atom), 3.741
C-S: NC(=O)c1c[c]ncc1 + [SH] (sulfanyl radical), 3.688

CC(=O)OCOC(=O)NCCc1ccccc1:

C-H: CC(=O)OCOC(=O)NCCc1cc[c]cc1 + [H] (hydrogen atom), 4.902
C-H: CC(=O)OCOC(=O)NCCc1[c]cccc1 + [H] (hydrogen atom), 4.873
C-H: CC(=O)OCOC(=O)NCCc1c[c]ccc1 + [H] (hydrogen atom), 4.863
N-H: CC(=O)OCOC(=O)[N]CCc1ccccc1 + [H] (hydrogen atom), 4.786
C-C: [CH2]CNC(=O)OCOC(C)=O + [c]1ccccc1 (phenyl radical), 4.572
C-N: CC(=O)OCO[C]=O + [NH]CCc1ccccc1, 4.544
C-H: CC(=O)O[CH]OC(=O)NCCc1ccccc1 + [H] (hydrogen atom), 4.420
C-N: CC(=O)OCOC([NH])=O + [CH2]Cc1ccccc1, 4.349
C-H: [CH2]C(=O)OCOC(=O)NCCc1ccccc1 + [H] (hydrogen atom), 4.272
C-O: CC(=O)OC[O] + O=[C]NCCc1ccccc1, 4.234
C-O: C[C]=O (acetyl radical) + [O]COC(=O)NCCc1ccccc1, 4.204
C-H: CC(=O)OCOC(=O)N[CH]Cc1ccccc1 + [H] (hydrogen atom), 4.187
C-C: [CH3] (methyl radical) + O=[C]OCOC(=O)NCCc1ccccc1, 4.122
C-O: [CH2]OC(C)=O + [O]C(=O)NCCc1ccccc1, 3.967
C-H: CC(=O)OCOC(=O)NC[CH]c1ccccc1 + [H] (hydrogen atom), 3.954
C-O: CC([O])=O + [CH2]OC(=O)NCCc1ccccc1, 3.944
C-C: [CH2]NC(=O)OCOC(C)=O + [CH2]c1ccccc1 (benzyl radical), 3.203